Conformers (computed, isolated molecules, atoms numbered as in the SMILES, hydrogens last, machine-learned potential, ±0.1 kcal/mol)

C[Si](C)(C)[C@H]1C[C@](F)(S)CN[C@H]2CCC[C@H]12:

conformer,shape,ΔE (kcal/mol)
1,C1-Si2-C5-C6 -71°; C6-C7-S9-H29 55°,0.00
2,C1-Si2-C5-C6 -109°; C6-C7-S9-H29 43°,1.33
3,C1-Si2-C5-C6 156°; C6-C7-S9-H29 56°,2.31
4,C1-Si2-C5-C6 159°; C6-C7-S9-H29 59°,2.85
5,C1-Si2-C5-C6 42°; C6-C7-S9-H29 173°,3.88

C[Si](C)(C)[C@H]1C[C@](F)(S)CN[C@H]2CCC[C@@H]12:

conformer,shape,ΔE (kcal/mol)
1,C1-Si2-C5-C6 70°; C6-C7-S9-H29 57°,0.00
2,C1-Si2-C5-C6 -48°; C6-C7-S9-H29 -56°,1.82
3,C1-Si2-C5-C6 -169°; C6-C7-S9-H29 -164°,3.15

C[Si](C)(C)[C@H]1C[C@@](F)(S)CN[C@H]2CCC[C@H]12:

conformer,shape,ΔE (kcal/mol)
1,C1-Si2-C5-C6 48°; C6-C7-S9-H29 -177°,0.00
2,C1-Si2-C5-C6 -70°; C6-C7-S9-H29 74°,0.34
3,C1-Si2-C5-C6 -78°; C6-C7-S9-H29 174°,0.73
4,C1-Si2-C5-C6 131°; C6-C7-S9-H29 -178°,0.85
5,C1-Si2-C5-C6 -77°; C6-C7-S9-H29 -65°,1.38